Calculated positions (Å), relaxed molecules. Atoms in the order of the SMILES, hydrogens last

atom x y z
O1 0.457 3.828 -1.130
C2 -0.276 3.584 0.077
C3 0.470 2.510 0.849
C4 0.433 1.167 0.182
O5 0.891 1.132 -1.100
C6 0.005 0.061 0.813
C7 -0.083 -1.312 0.317
C8 -0.619 -2.281 1.175
C9 -0.746 -3.610 0.792
C10 -0.325 -3.970 -0.473
F11 -0.440 -5.254 -0.859
C12 0.214 -3.050 -1.354
C13 0.334 -1.724 -0.958
H14 -0.072 4.372 -1.715
H15 -0.332 4.500 0.668
H16 -1.289 3.249 -0.156
H17 1.507 2.839 0.958
H18 0.040 2.426 1.845
H19 0.960 2.045 -1.414
H20 -0.320 0.206 1.835
H21 -0.944 -1.987 2.165
H22 -1.158 -4.355 1.455
H23 0.534 -3.374 -2.333
H24 0.755 -1.004 -1.638

Bonds of each atom but hydrogen, with their lengths:
O1: C2 1.433, H14 0.958
C2: O1 1.433, C3 1.519, H15 1.092, H16 1.092
C3: C2 1.519, C4 1.500, H17 1.093, H18 1.088
C4: C3 1.500, O5 1.362, C6 1.343
O5: C4 1.362, H19 0.968
C6: C4 1.343, C7 1.462, H20 1.082
C7: C6 1.462, C8 1.401, C13 1.403
C8: C7 1.401, C9 1.389, H21 1.083
C9: C8 1.389, C10 1.381, H22 1.079
C10: C9 1.381, F11 1.346, C12 1.383
F11: C10 1.346
C12: C10 1.383, C13 1.389, H23 1.080
C13: C7 1.403, C12 1.389, H24 1.076

Double bond: C4=C6
Aromatic bonds: C7:C8, C7:C13, C8:C9, C9:C10, C10:C12, C12:C13

SMILES: OCC/C(O)=C/c1ccc(F)cc1

---

atom x y z
O1 1.070 0.719 -3.576
C2 0.269 -0.100 -3.202
O3 -0.460 -0.843 -4.058
C4 -0.025 -0.402 -1.780
C5 -0.925 -1.395 -1.404
C6 -1.140 -1.647 -0.054
C7 -0.487 -0.899 0.914
C8 0.404 0.115 0.544
C9 1.159 0.923 1.509
C10 0.846 1.394 2.719
N11 -0.440 1.250 3.381
O12 -0.410 1.294 4.604
O13 -1.452 1.123 2.707
C14 0.646 0.336 -0.809
H15 -0.188 -0.569 -4.943
H16 -1.438 -1.968 -2.161
H17 -1.823 -2.428 0.247
H18 -0.663 -1.111 1.957
H19 2.161 1.188 1.192
H20 1.544 1.924 3.344
H21 1.350 1.092 -1.130

Bonds of each atom but hydrogen, with their lengths:
O1: C2 1.205
C2: O1 1.205, O3 1.348, C4 1.483
O3: C2 1.348, H15 0.966
C4: C2 1.483, C5 1.392, C14 1.392
C5: C4 1.392, C6 1.390, H16 1.079
C6: C5 1.390, C7 1.387, H17 1.080
C7: C6 1.387, C8 1.400, H18 1.079
C8: C7 1.400, C9 1.468, C14 1.392
C9: C8 1.468, C10 1.336, H19 1.084
C10: C9 1.336, N11 1.454, H20 1.076
N11: C10 1.454, O12 1.224, O13 1.223
O12: N11 1.224
O13: N11 1.223
C14: C4 1.392, C8 1.392, H21 1.082

Double bonds: O1=C2, C9=C10, N11=O12
Aromatic bonds: C4:C5, C4:C14, C5:C6, C6:C7, C7:C8, C8:C14

SMILES: O=C(O)c1cccc(/C=C\[N+](=O)[O-])c1

---

atom x y z
O1 2.382 2.301 -1.439
C2 2.660 0.911 -1.365
C3 1.361 0.176 -1.199
N4 0.170 0.633 -1.910
C5 0.237 0.776 -0.442
C6 -0.684 -0.063 0.363
C7 -0.875 0.217 1.715
C8 -1.708 -0.573 2.498
C9 -2.356 -1.652 1.914
Cl10 -3.400 -2.641 2.880
C11 -2.187 -1.946 0.568
C12 -1.352 -1.148 -0.203
H13 3.197 2.767 -1.625
H14 3.313 0.687 -0.516
H15 3.154 0.569 -2.279
H16 1.463 -0.903 -1.161
H17 0.375 1.540 -2.318
H18 0.412 1.775 -0.064
H19 -0.370 1.063 2.163
H20 -1.860 -0.355 3.545
H21 -2.709 -2.786 0.132
H22 -1.224 -1.349 -1.258

Bonds of each atom but hydrogen, with their lengths:
O1: C2 1.419, H13 0.957
C2: O1 1.419, C3 1.502, H14 1.094, H15 1.094
C3: C2 1.502, N4 1.460, C5 1.482, H16 1.084
N4: C3 1.460, C5 1.476, H17 1.015
C5: C3 1.482, N4 1.476, C6 1.483, H18 1.082
C6: C5 1.483, C7 1.394, C12 1.394
C7: C6 1.394, C8 1.390, H19 1.082
C8: C7 1.390, C9 1.388, H20 1.080
C9: C8 1.388, Cl10 1.732, C11 1.388
Cl10: C9 1.732
C11: C9 1.388, C12 1.389, H21 1.081
C12: C6 1.394, C11 1.389, H22 1.082

Aromatic bonds: C6:C7, C6:C12, C7:C8, C8:C9, C9:C11, C11:C12

SMILES: OC[C@@H]1N[C@H]1c1ccc(Cl)cc1

---

atom x y z
C1 -0.298 -1.699 -2.433
C2 0.124 -0.501 -1.628
O3 0.765 0.411 -2.110
C4 -0.287 -0.502 -0.202
C5 0.078 0.512 0.578
O6 -0.302 0.534 1.897
C7 0.209 1.547 2.638
F8 -0.274 1.432 3.856
F9 1.537 1.500 2.692
F10 -0.125 2.740 2.152
H11 -1.383 -1.804 -2.401
H12 0.037 -1.592 -3.459
H13 0.126 -2.603 -1.994
H14 -0.873 -1.318 0.194
H15 0.665 1.344 0.218

Bonds of each atom but hydrogen, with their lengths:
C1: C2 1.504, H11 1.091, H12 1.085, H13 1.091
C2: C1 1.504, O3 1.214, C4 1.484
O3: C2 1.214
C4: C2 1.484, C5 1.330, H14 1.080
C5: C4 1.330, O6 1.373, H15 1.080
O6: C5 1.373, C7 1.355
C7: O6 1.355, F8 1.315, F9 1.330, F10 1.331
F8: C7 1.315
F9: C7 1.330
F10: C7 1.331

Double bonds: C2=O3, C4=C5

SMILES: CC(=O)/C=C/OC(F)(F)F

---

atom x y z
C1 -3.192 -0.370 1.650
C2 -1.866 -0.521 1.654
C3 -1.143 -1.552 0.847
C4 -0.520 -0.949 -0.416
O5 -1.517 -0.411 -1.270
C6 0.530 0.113 -0.111
O7 1.424 -0.439 0.843
C8 1.245 0.555 -1.378
C9 2.210 1.703 -1.149
O10 3.276 1.358 -0.255
H11 -3.827 -1.040 1.084
H12 -3.676 0.405 2.227
H13 -1.258 0.158 2.241
H14 -1.839 -2.330 0.530
H15 -0.350 -2.009 1.436
H16 -0.040 -1.751 -0.980
H17 -2.152 0.048 -0.708
H18 0.015 0.985 0.317
H19 2.214 0.115 0.833
H20 0.496 0.862 -2.109
H21 1.783 -0.302 -1.797
H22 1.697 2.538 -0.671
H23 2.618 2.061 -2.095
H24 3.872 0.769 -0.721

Bonds of each atom but hydrogen, with their lengths:
C1: C2 1.335, H11 1.083, H12 1.081
C2: C1 1.335, C3 1.496, H13 1.084
C3: C2 1.496, C4 1.532, H14 1.091, H15 1.088
C4: C3 1.532, O5 1.419, C6 1.524, H16 1.092
O5: C4 1.419, H17 0.964
C6: C4 1.524, O7 1.419, C8 1.520, H18 1.099
O7: C6 1.419, H19 0.965
C8: C6 1.520, C9 1.517, H20 1.091, H21 1.095
C9: C8 1.517, O10 1.433, H22 1.090, H23 1.091
O10: C9 1.433, H24 0.959

Double bond: C1=C2

SMILES: C=CC[C@@H](O)[C@@H](O)CCO

---

atom x y z
N1 0.524 2.254 3.111
C2 -0.048 1.528 2.417
C3 -0.665 0.592 1.479
C4 0.273 0.363 0.293
O5 1.518 -0.158 0.705
C6 -0.323 -0.656 -0.660
O7 -1.578 -0.146 -1.069
C8 0.577 -0.876 -1.852
F9 -0.089 -1.733 -2.726
H10 -1.617 0.988 1.130
H11 -0.847 -0.354 1.989
H12 0.400 1.309 -0.244
H13 1.942 0.477 1.288
H14 -0.444 -1.606 -0.128
H15 -1.892 -0.702 -1.786
H16 0.754 0.059 -2.382
H17 1.515 -1.340 -1.564

Bonds of each atom but hydrogen, with their lengths:
N1: C2 1.156
C2: N1 1.156, C3 1.462
C3: C2 1.462, C4 1.529, H10 1.089, H11 1.090
C4: C3 1.529, O5 1.411, C6 1.517, H12 1.095
O5: C4 1.411, H13 0.961
C6: C4 1.517, O7 1.415, C8 1.510, H14 1.096
O7: C6 1.415, H15 0.960
C8: C6 1.510, F9 1.394, H16 1.089, H17 1.085
F9: C8 1.394

Triple bond: N1#C2

SMILES: N#CC[C@@H](O)[C@@H](O)CF

---

atom x y z
C1 2.969 2.575 -2.006
C2 2.131 1.709 -2.003
C3 1.093 0.677 -2.003
C4 -0.233 1.214 -1.545
C5 -0.983 0.644 -0.609
O6 -0.584 -0.511 0.020
C7 -1.389 -0.902 1.076
F8 -2.594 -1.360 0.568
C9 -0.710 -2.002 1.811
C10 -0.468 -1.935 3.116
H11 3.711 3.333 -2.007
H12 1.397 -0.149 -1.362
H13 1.001 0.276 -3.016
H14 -0.606 2.117 -2.006
H15 -1.944 1.036 -0.308
H16 -1.631 -0.056 1.724
H17 -0.429 -2.859 1.215
H18 -0.758 -1.069 3.696
H19 0.026 -2.739 3.638

Bonds of each atom but hydrogen, with their lengths:
C1: C2 1.205, H11 1.061
C2: C1 1.205, C3 1.464
C3: C2 1.464, C4 1.502, H12 1.089, H13 1.093
C4: C3 1.502, C5 1.328, H14 1.080
C5: C4 1.328, O6 1.374, H15 1.081
O6: C5 1.374, C7 1.384
C7: O6 1.384, F8 1.386, C9 1.487, H16 1.093
F8: C7 1.386
C9: C7 1.487, C10 1.329, H17 1.081
C10: C9 1.329, H18 1.082, H19 1.078

Double bonds: C4=C5, C9=C10
Triple bond: C1#C2

SMILES: C#CC/C=C\O[C@@H](F)C=C

---

atom x y z
C1 2.608 -0.315 -0.197
N2 1.420 -1.001 0.276
C3 1.336 -2.394 -0.111
C4 0.229 -0.304 0.191
C5 -1.045 -0.802 0.055
C6 -2.031 0.221 0.083
C7 -1.518 1.476 0.226
C8 -2.253 2.760 0.255
F9 -2.134 3.443 -0.958
S10 0.207 1.426 0.327
H11 2.714 0.640 0.313
H12 3.479 -0.920 0.042
H13 2.585 -0.134 -1.278
H14 1.046 -2.519 -1.162
H15 0.608 -2.907 0.514
H16 2.307 -2.857 0.046
H17 -1.271 -1.850 -0.057
H18 -3.091 0.035 -0.010
H19 -1.880 3.433 1.026
H20 -3.312 2.571 0.419

Bonds of each atom but hydrogen, with their lengths:
C1: N2 1.451, H11 1.088, H12 1.087, H13 1.096
N2: C1 1.451, C3 1.448, C4 1.383
C3: N2 1.448, H14 1.097, H15 1.088, H16 1.087
C4: N2 1.383, C5 1.375, S10 1.735
C5: C4 1.375, C6 1.421, H17 1.078
C6: C5 1.421, C7 1.363, H18 1.080
C7: C6 1.363, C8 1.480, S10 1.729
C8: C7 1.480, F9 1.397, H19 1.089, H20 1.088
F9: C8 1.397
S10: C4 1.735, C7 1.729

Aromatic bonds: C4:C5, C4:S10, C5:C6, C6:C7, C7:S10

SMILES: CN(C)c1ccc(CF)s1